## Conformers, computed (gas phase, atoms numbered as in the SMILES, hydrogens last, machine-learned potential, ±0.1 kcal/mol)

### N#Cc1nc(Cl)nc(SC(=O)O)n1

| conformer | shape | ΔE (kcal/mol) |
| --- | --- | --- |
| 1 | N7-C8-S9-C10 34°; C8-S9-C10-O11 18°; S9-C10-O12-H14 -174° | 0.00 |
| 2 | N7-C8-S9-C10 -158°; C8-S9-C10-O11 -158°; S9-C10-O12-H14 178° | 1.25 |
| 3 | N7-C8-S9-C10 -27°; C8-S9-C10-O11 157°; S9-C10-O12-H14 -178° | 1.34 |
| 4 | N7-C8-S9-C10 90°; C8-S9-C10-O11 0°; S9-C10-O12-H14 -180° | 1.50 |
| 5 | N7-C8-S9-C10 -152°; C8-S9-C10-O11 29°; S9-C10-O12-H14 13° | 4.10 |

### C=C(CO/C=C/OC(C)=O)c1ccccc1

| conformer | shape | ΔE (kcal/mol) |
| --- | --- | --- |
| 1 | C1-C2-C3-O4 140°; C2-C3-O4-C5 -69°; C3-O4-C5-C6 -1°; C5-C6-O7-C8 -176°; C6-O7-C8-C9 -180° | 0.00 |
| 2 | C1-C2-C3-O4 -126°; C2-C3-O4-C5 -177°; C3-O4-C5-C6 -1°; C5-C6-O7-C8 -176°; C6-O7-C8-C9 -179° | 0.05 |
| 3 | C1-C2-C3-O4 127°; C2-C3-O4-C5 178°; C3-O4-C5-C6 2°; C5-C6-O7-C8 -178°; C6-O7-C8-C9 -178° | 0.10 |
| 4 | C1-C2-C3-O4 -125°; C2-C3-O4-C5 -176°; C3-O4-C5-C6 -1°; C5-C6-O7-C8 -170°; C6-O7-C8-C9 -178° | 0.12 |
| 5 | C1-C2-C3-O4 -2°; C2-C3-O4-C5 179°; C3-O4-C5-C6 0°; C5-C6-O7-C8 176°; C6-O7-C8-C9 179° | 0.13 |

### C=C(CO/C=C\OC(C)=O)c1ccccc1

| conformer | shape | ΔE (kcal/mol) |
| --- | --- | --- |
| 1 | C1-C2-C3-O4 -21°; C2-C3-O4-C5 -75°; C3-O4-C5-C6 -2°; C5-C6-O7-C8 -178°; C6-O7-C8-C9 -177° | 0.00 |
| 2 | C1-C2-C3-O4 -132°; C2-C3-O4-C5 63°; C3-O4-C5-C6 -177°; C5-C6-O7-C8 -178°; C6-O7-C8-C9 -179° | 0.38 |
| 3 | C1-C2-C3-O4 -1°; C2-C3-O4-C5 -178°; C3-O4-C5-C6 -170°; C5-C6-O7-C8 -180°; C6-O7-C8-C9 179° | 1.19 |
| 4 | C1-C2-C3-O4 103°; C2-C3-O4-C5 172°; C3-O4-C5-C6 -178°; C5-C6-O7-C8 -179°; C6-O7-C8-C9 180° | 1.20 |
| 5 | C1-C2-C3-O4 3°; C2-C3-O4-C5 -179°; C3-O4-C5-C6 -176°; C5-C6-O7-C8 178°; C6-O7-C8-C9 178° | 1.25 |

### C=C(CO/C=C\S)Cc1ccccc1

| conformer | shape | ΔE (kcal/mol) |
| --- | --- | --- |
| 1 | C1-C2-C3-O4 -133°; C2-C3-O4-C5 64°; C3-O4-C5-C6 -162°; C5-C6-S7-H21 -7°; C1-C2-C8-C9 -122° | 0.00 |
| 2 | C1-C2-C3-O4 -131°; C2-C3-O4-C5 -159°; C3-O4-C5-C6 168°; C5-C6-S7-H21 8°; C1-C2-C8-C9 -125° | 0.50 |
| 3 | C1-C2-C3-O4 -130°; C2-C3-O4-C5 -157°; C3-O4-C5-C6 -172°; C5-C6-S7-H21 4°; C1-C2-C8-C9 -125° | 0.64 |
| 4 | C1-C2-C3-O4 -8°; C2-C3-O4-C5 -77°; C3-O4-C5-C6 163°; C5-C6-S7-H21 2°; C1-C2-C8-C9 114° | 0.89 |
| 5 | C1-C2-C3-O4 -111°; C2-C3-O4-C5 75°; C3-O4-C5-C6 -171°; C5-C6-S7-H21 13°; C1-C2-C8-C9 114° | 1.42 |